## Bonds broken and formed (calculated, isolated molecules, 298.15 K, bond dissociation enthalpies in kJ/mol, from a machine-learned potential, ±2 kJ/mol)

FCC1C=CCCC1 + C (methane) → CCF + C1=CCCCC1 (cyclohexene): ΔH 17 kJ/mol
  broken: C-C in FCC1C=CCCC1 318, C-H in C (methane) 438
  formed: C-C in CCF 388, C-H in C1=CCCCC1 (cyclohexene) 351